**Computed reaction thermochemistry (gas phase, 298.15 K, machine-learned potential, ±0.02 eV)**

reaction,reaction enthalpy (eV)
Oc1cnon1 + O[N+](=O)[O-] (nitric acid) ⇌ O=[N+]([O-])c1nonc1O + O (water),-0.822
Oc1cnon1 + ClCl (chlorine) ⇌ Oc1nonc1Cl + Cl (hydrogen chloride),-1.028